## Conformers of CCCNC(=O)Cc1ccc(C)cc1, calculated (gas phase, atoms numbered as in the SMILES, hydrogens last, ±0.1 kcal/mol)

conformer: shape, ΔE (kcal/mol)
- 1: C1-C2-C3-N4 -61°; C2-C3-N4-C5 -84°; C3-N4-C5-O6 -6°; N4-C5-C7-C8 -22°; C5-C7-C8-C9 96°, 0.00
- 2: C1-C2-C3-N4 63°; C2-C3-N4-C5 83°; C3-N4-C5-O6 4°; N4-C5-C7-C8 10°; C5-C7-C8-C9 -97°, 0.02
- 3: C1-C2-C3-N4 -63°; C2-C3-N4-C5 -82°; C3-N4-C5-O6 -5°; N4-C5-C7-C8 -9°; C5-C7-C8-C9 -82°, 0.04
- 4: C1-C2-C3-N4 -178°; C2-C3-N4-C5 81°; C3-N4-C5-O6 4°; N4-C5-C7-C8 -1°; C5-C7-C8-C9 -91°, 0.18
- 5: C1-C2-C3-N4 62°; C2-C3-N4-C5 -102°; C3-N4-C5-O6 -3°; N4-C5-C7-C8 -12°; C5-C7-C8-C9 -85°, 0.19